Distorted molecules: calculated positions (Å), relaxed positions (Å), forces (kJ/mol/Å, ±0.9) and work on the way back, half of force times distance (kJ/mol); atoms in the order of the SMILES, hydrogens last

N[C@@H]1C(=O)NC(=O)[C@H]1B(O)O

Positions:
N1 -0.828 1.780 1.147
C2 -0.574 0.899 -0.027
C3 -1.890 0.284 -0.549
O4 -2.911 0.886 -0.696
N5 -1.658 -1.082 -0.830
C6 -0.461 -1.485 -0.309
O7 0.015 -2.651 -0.424
C8 0.237 -0.306 0.342
B9 1.747 -0.273 0.086
O10 2.470 -1.413 -0.236
O11 2.418 0.980 0.109
H12 -1.621 2.371 0.883
H13 -0.050 2.316 1.340
H14 -0.133 1.354 -0.870
H15 -2.327 -1.710 -1.145
H16 0.200 -0.497 1.431
H17 2.002 -2.131 -0.317
H18 3.384 0.901 -0.062

Relaxed positions:
N1 -0.887 1.743 1.112
C2 -0.594 0.870 -0.006
C3 -1.884 0.262 -0.537
O4 -2.920 0.834 -0.754
N5 -1.644 -1.086 -0.758
C6 -0.416 -1.514 -0.300
O7 0.018 -2.638 -0.426
C8 0.263 -0.343 0.367
B9 1.819 -0.279 0.078
O10 2.542 -1.382 -0.215
O11 2.412 0.944 0.156
H12 -1.647 2.363 0.858
H13 -0.079 2.317 1.317
H14 -0.140 1.390 -0.861
H15 -2.316 -1.704 -1.184
H16 0.144 -0.510 1.445
H17 1.971 -2.162 -0.279
H18 3.357 0.897 -0.012

Forces:
N1 -247.5 -178.0 -181.0
C2 -111.0 -54.6 173.1
C3 34.1 14.0 30.6
O4 -44.9 -9.8 -20.4
N5 134.0 207.5 119.1
C6 188.0 -304.0 -47.5
O7 -146.3 291.1 40.4
C8 -38.2 -97.3 56.4
B9 295.6 32.9 -117.6
O10 358.6 735.3 110.3
O11 -8.1 -170.0 -1.4
H12 45.8 -0.2 33.0
H13 179.7 136.9 30.2
H14 54.1 97.6 -96.9
H15 -127.3 -106.5 -69.7
H16 -37.5 14.0 -18.7
H17 -412.2 -597.6 -58.3
H18 -117.0 -11.5 18.2

Work:
N1 13.8
C2 3.7
C3 0.1
O4 1.0
N5 4.8
C6 8.4
O7 1.6
C8 2.0
B9 11.0
O10 25.5
O11 3.1
H12 -1.0
H13 -2.9
H14 1.1
H15 0.3
H16 0.8
H17 14.5
H18 2.1

Sum of the work: 90.1 kJ/mol. Energy above the relaxed shape: 86.3 kJ/mol

Sc1ccon1

Positions:
S1 -1.524 -1.933 0.016
C2 -0.477 -0.456 0.098
C3 0.388 0.026 -0.880
C4 0.966 1.201 -0.254
O5 0.547 1.195 1.084
N6 -0.326 0.118 1.154
H7 -1.969 -1.868 1.250
H8 0.516 -0.238 -1.930
H9 1.659 1.852 -0.536

Relaxed positions:
S1 -1.468 -1.876 -0.001
C2 -0.429 -0.482 0.147
C3 0.375 0.071 -0.889
C4 0.974 1.118 -0.279
O5 0.590 1.213 0.999
N6 -0.314 0.181 1.271
H7 -1.882 -1.827 1.271
H8 0.479 -0.262 -1.904
H9 1.674 1.862 -0.616

Forces:
S1 74.0 70.1 -96.0
C2 -66.9 -382.5 -391.5
C3 199.2 393.5 -86.2
C4 -402.1 -594.9 117.9
O5 16.7 -59.6 -288.3
N6 -54.8 291.1 729.7
H7 -7.1 23.7 62.7
H8 -12.2 0.1 51.5
H9 253.1 258.6 -99.8

Work:
S1 4.9
C2 -6.2
C3 7.9
C4 21.6
O5 12.1
N6 51.5
H7 0.8
H8 0.9
H9 7.2

Sum of the work: 100.7 kJ/mol. Energy above the relaxed shape: 98.9 kJ/mol